## Computed reaction enthalpies from bond strengths (gas phase, 298.15 K, bond dissociation enthalpies in kJ/mol, ±2 kJ/mol)

CC(C)C1CCCC(N(C)C)N1 + [H][H] (hydrogen) -> CN(C)C1CCCCN1 + CCC (propane)
Broken: C-C in CC(C)C1CCCC(N(C)C)N1 335.8, H-H in [H][H] (hydrogen) 435.4
Formed: C-H in CN(C)C1CCCCN1 380.5, C-H in CCC (propane) 411.8
ΔH = 771.2 - 792.3 = -21.1 kJ/mol